Distorted molecules: calculated positions (Å) and forces (eV/Å, ±0.009); atoms in the order of the SMILES, hydrogens last

COC(=O)C/N=C/B(O)O:

Energy above the relaxed shape: 3.99 eV

atom	x (Å)	y (Å)	z (Å)	Fx (eV/Å)	Fy (eV/Å)	Fz (eV/Å)
C1	-0.93	-2.25	-1.95	0.19	-0.61	-0.10
O2	-0.61	-1.38	-0.86	-5.56	4.84	-5.37
C3	0.07	-1.57	0.07	6.92	-16.56	-0.14
O4	0.64	-3.03	0.01	-2.18	6.48	0.77
C5	0.47	-0.94	1.19	0.23	4.22	3.72
N6	0.72	0.40	0.70	0.35	1.38	0.77
C7	-0.05	1.34	1.08	-0.08	0.16	-0.06
B8	0.26	2.78	0.52	-0.05	0.13	-0.08
O9	1.30	2.94	-0.33	-0.03	-0.04	0.03
O10	-0.52	3.82	0.89	0.03	-0.06	0.00
H11	-1.61	-1.69	-2.58	0.04	0.16	0.15
H12	-1.40	-3.16	-1.58	0.15	0.08	0.20
H13	-0.03	-2.51	-2.49	0.07	0.05	0.26
H14	-0.40	-0.98	1.87	0.00	0.23	0.42
H15	1.35	-1.30	1.72	-0.17	-0.52	-0.60
H16	-0.89	1.13	1.75	0.06	0.03	0.05
H17	1.73	2.09	-0.47	0.04	0.02	-0.02
H18	-0.24	4.65	0.49	0.00	0.01	0.00

COc1cccc([S@](C)=O)c1:

Energy above the relaxed shape: 10.36 eV

atom	x (Å)	y (Å)	z (Å)	Fx (eV/Å)	Fy (eV/Å)	Fz (eV/Å)
C1	1.96	-2.70	-0.33	-4.17	10.32	-1.86
O2	1.41	-1.91	1.00	6.02	-9.70	-0.60
C3	0.65	-0.93	1.12	7.00	-10.41	-36.55
C4	0.41	-0.48	2.05	-9.61	14.13	36.31
C5	-0.41	0.68	2.32	2.00	1.79	-3.21
C6	-0.47	1.42	1.09	-4.53	3.64	2.02
C7	-0.22	1.08	-0.20	3.89	-6.50	-0.75
S8	-0.53	1.96	-1.71	2.16	0.95	2.07
C9	-2.21	1.50	-1.64	-1.46	-2.00	-4.01
O10	0.32	1.22	-2.67	-1.13	-0.14	-0.54
C11	0.51	-0.37	-0.35	-4.34	6.92	4.19
H12	1.09	-2.93	-1.00	0.84	0.33	0.77
H13	2.64	-1.80	-0.82	-1.62	-2.75	1.02
H14	2.46	-3.48	-0.08	3.27	-4.97	2.54
H15	0.73	-1.06	3.12	-0.58	1.31	-3.14
H16	-0.60	1.27	3.26	0.18	-1.42	-0.98
H17	-1.14	2.40	1.04	1.50	-1.48	0.88
H18	-2.20	0.33	-1.72	-0.52	2.22	0.25
H19	-2.57	1.96	-2.66	0.08	-1.13	1.74
H20	-2.83	1.91	-0.85	0.52	-0.03	0.28
H21	0.92	-0.47	-1.32	0.50	-1.07	-0.42

C#CCBB(O)O:

Energy above the relaxed shape: 0.49 eV

atom	x (Å)	y (Å)	z (Å)	Fx (eV/Å)	Fy (eV/Å)	Fz (eV/Å)
C1	-1.02	0.58	-2.02	-0.58	0.69	-0.47
C2	-0.35	-0.33	-1.58	0.58	-0.65	0.89
C3	0.55	-1.20	-0.77	0.92	3.02	-1.14
B4	0.90	0.11	0.17	-1.91	-2.40	-0.87
B5	-0.11	0.37	1.44	0.55	0.76	3.14
O6	0.43	0.52	2.79	-3.35	-0.24	-2.32
O7	-1.47	0.50	1.37	0.94	0.06	1.76
H8	-1.63	1.33	-2.50	0.35	-0.42	0.25
H9	0.05	-2.01	-0.39	-1.03	-1.62	0.98
H10	1.36	-1.49	-1.43	0.30	-0.27	-0.02
H11	1.66	0.80	-0.27	1.66	1.28	-0.62
H12	1.35	0.49	2.82	2.04	-0.05	-0.07
H13	-1.82	0.35	0.52	-0.46	-0.18	-1.53

COC(=O)/C=C(\O)Cc1ccc(C(F)(F)F)cc1:

Energy above the relaxed shape: 2.09 eV

atom	x (Å)	y (Å)	z (Å)	Fx (eV/Å)	Fy (eV/Å)	Fz (eV/Å)
C1	4.03	1.07	2.89	-1.02	0.21	-6.26
O2	2.86	0.69	1.96	1.44	0.07	-0.10
C3	1.66	1.13	2.24	1.53	1.35	6.10
O4	1.53	1.79	3.38	-0.35	-1.44	-3.72
C5	0.61	0.63	1.47	-3.38	1.94	-0.33
C6	-0.70	1.12	1.77	1.32	-2.05	-0.49
O7	-1.02	1.82	2.88	-3.62	-1.26	-3.44
C8	-1.93	0.69	0.91	1.42	1.86	0.85
C9	-1.55	-0.01	-0.31	0.21	-0.77	-3.22
C10	-1.30	0.68	-1.58	-0.69	-0.76	4.17
C11	-0.98	0.00	-2.69	-0.08	-1.43	-0.93
C12	-0.99	-1.44	-2.66	1.11	1.44	-1.73
C13	-0.66	-2.11	-4.02	-3.83	-1.07	4.33
F14	-1.85	-2.44	-4.64	0.84	0.34	-0.15
F15	-0.06	-3.23	-3.73	1.02	-1.44	-0.53
F16	0.03	-1.39	-4.78	1.75	1.63	-2.33
C17	-1.17	-2.14	-1.47	-0.39	3.10	-2.06
C18	-1.51	-1.41	-0.38	-0.37	0.13	3.01
H19	4.04	2.12	2.90	0.27	1.09	0.25
H20	3.85	0.67	3.78	-0.50	-1.82	3.74
H21	4.83	0.64	2.25	-0.23	0.33	1.11
H22	0.83	0.15	0.53	-0.22	-0.17	0.14
H23	-0.23	1.93	3.31	4.11	0.83	2.44
H24	-2.59	0.08	1.51	-0.31	0.16	0.31
H25	-2.34	1.68	0.66	-0.55	-0.48	0.14
H26	-1.40	1.74	-1.51	0.16	0.88	-0.44
H27	-0.78	0.58	-3.59	-0.03	-0.50	-0.10
H28	-1.23	-3.15	-1.49	0.09	-2.93	0.09
H29	-1.76	-1.99	0.55	0.29	0.77	-0.87